Electron affinities of radicals (computed, gas phase, 298.15 K, ±2 kJ/mol)

{"radical": "CC1CCCC([NH])N1", "anion": "CC1CCCC([NH-])N1", "electron_affinity_kj_per_mol": 104}
{"radical": "CC1CCCC(N)[N]1", "anion": "CC1CCCC(N)[N-]1", "electron_affinity_kj_per_mol": 104}
{"radical": "O=C(OCF)[C](O)c1ccccc1", "anion": "O=C(OCF)[C-](O)c1ccccc1", "electron_affinity_kj_per_mol": 184}
{"radical": "[O]CC1COC(C2CC2)C1", "anion": "[O-]CC1COC(C2CC2)C1", "electron_affinity_kj_per_mol": 200}
{"radical": "CC(C)CNC(=O)[N]CO", "anion": "CC(C)CNC(=O)[N-]CO", "electron_affinity_kj_per_mol": 263}
{"radical": "CC(C)C[N]C(=O)NCO", "anion": "CC(C)C[N-]C(=O)NCO", "electron_affinity_kj_per_mol": 268}
{"radical": "CC(C)CNC(=O)NC[O]", "anion": "CC(C)CNC(=O)NC[O-]", "electron_affinity_kj_per_mol": 278}
{"radical": "[O]C(C(=O)OCF)c1ccccc1", "anion": "O=C(OCF)C([O-])c1ccccc1", "electron_affinity_kj_per_mol": 278}